Calculated positions (Å), relaxed molecules. Atoms in no particular order

22
C9H11NO
H -1.107 1.123 -0.164
C 1.797 -2.701 2.059
H -1.642 3.678 -2.505
C -2.605 2.999 -0.792
H 2.104 -2.887 1.030
C 0.346 -0.829 1.140
C 0.287 -0.161 -1.258
H 0.416 -1.404 3.147
H -2.936 2.536 -2.793
C 0.788 -1.601 2.149
C -1.088 1.633 -2.190
N -2.995 3.174 0.281
H -0.373 -0.060 1.388
C -2.090 2.753 -2.137
H 1.376 -3.627 2.449
H 3.261 -1.563 2.639
O 2.929 -2.431 2.880
C -0.688 0.906 -1.139
C 0.746 -0.934 -0.251
H -0.681 1.428 -3.173
H 1.476 -1.691 -0.507
H 0.677 -0.339 -2.253

Bonds of each atom but hydrogen, with their lengths:
C2: H5 1.090, C10 1.495, H15 1.089, O17 1.424
C4: N12 1.155, C14 1.461
C6: C10 1.345, H13 1.082, C19 1.451
C7: C18 1.450, C19 1.350, H22 1.083
C10: C2 1.495, C6 1.345, H8 1.083
C11: C14 1.504, C18 1.339, H20 1.083
N12: C4 1.155
C14: H3 1.092, C4 1.461, H9 1.092, C11 1.504
O17: C2 1.424, H16 0.960
C18: H1 1.083, C7 1.450, C11 1.339
C19: C6 1.451, C7 1.350, H21 1.082

Double bonds: C6=C10, C7=C19, C11=C18
Triple bond: C4#N12

SMILES: N#CC/C=C/C=C\C=C/CO

Atoms in the order of the SMILES: N12, C4, C14, C11, C18, C7, C19, C6, C10, C2, O17


29
C11H14O3S
C 2.680 0.547 0.577
H 3.537 -1.670 -1.740
C 2.700 -0.720 -0.003
O -2.474 -0.392 0.697
O -1.504 1.443 1.588
C 3.871 -1.177 -0.828
C -2.307 0.799 0.746
C 0.536 -1.160 0.995
H 3.514 1.219 0.417
C -3.703 1.183 -1.092
H -0.908 0.144 -1.661
H 1.608 -2.552 -0.229
S -2.856 1.174 -2.666
H -4.042 0.187 -0.825
C 1.613 -1.566 0.217
H -0.338 1.210 3.203
H 1.605 1.947 1.796
C 1.606 0.957 1.357
H 4.479 -1.891 -0.272
H -1.179 -0.328 -3.346
H -1.241 -0.255 2.749
C 0.523 0.108 1.573
H -2.162 -1.055 -2.055
H -0.309 -1.818 1.141
H -4.543 1.863 -1.199
O -2.900 1.712 -0.027
C -1.662 -0.150 -2.387
H 4.507 -0.340 -1.105
C -0.652 0.579 2.377

Bonds of each atom but hydrogen, with their lengths:
C1: C3 1.394, H9 1.083, C18 1.389
C3: C1 1.394, C6 1.504, C15 1.395
O4: C7 1.204
O5: C7 1.330, C29 1.447
C6: H2 1.089, C3 1.504, H19 1.090, H28 1.087
C7: O4 1.204, O5 1.330, O26 1.335
C8: C15 1.389, C22 1.394, H24 1.081
C10: S13 1.787, H14 1.085, H25 1.086, O26 1.435
S13: C10 1.787, C27 1.805
C15: C3 1.395, C8 1.389, H12 1.082
C18: C1 1.389, H17 1.083, C22 1.393
C22: C8 1.394, C18 1.393, C29 1.500
O26: C7 1.335, C10 1.435
C27: H11 1.087, S13 1.805, H20 1.088, H23 1.086
C29: O5 1.447, H16 1.086, H21 1.087, C22 1.500

Double bond: O4=C7
Aromatic bonds: C1:C3, C1:C18, C3:C15, C8:C15, C8:C22, C18:C22

SMILES: CSCOC(=O)OCc1ccc(C)cc1

Atoms in the order of the SMILES: C27, S13, C10, O26, C7, O4, O5, C29, C22, C8, C15, C3, C6, C1, C18


16
C7H6O3
H -1.415 -0.548 -0.891
C -0.670 0.142 -1.238
C 0.624 -0.436 1.825
H 1.244 -0.422 2.709
O -1.379 -1.511 1.050
H 1.890 0.924 0.929
H -1.365 -2.519 3.067
C -0.595 0.799 -2.497
C 0.988 0.340 0.785
C 0.524 1.568 -2.459
H -1.281 0.713 -3.320
C 0.415 0.559 -0.514
O -0.580 -1.957 3.093
C -0.538 -1.323 1.898
H 0.986 2.230 -3.167
O 1.152 1.442 -1.272

Bonds of each atom but hydrogen, with their lengths:
C2: H1 1.073, C8 1.422, C12 1.369
C3: H4 1.080, C9 1.348, C14 1.464
O5: C14 1.209
C8: C2 1.422, C10 1.358, H11 1.075
C9: C3 1.348, H6 1.084, C12 1.437
C10: C8 1.358, H15 1.074, O16 1.349
C12: C2 1.369, C9 1.437, O16 1.377
O13: H7 0.966, C14 1.353
C14: C3 1.464, O5 1.209, O13 1.353
O16: C10 1.349, C12 1.377

Double bonds: C3=C9, O5=C14
Aromatic bonds: C2:C8, C2:C12, C8:C10, C10:O16, C12:O16

SMILES: O=C(O)/C=C\c1ccco1

Atoms in the order of the SMILES: O5, C14, O13, C3, C9, C12, C2, C8, C10, O16


16
C4H8N2O2
C 1.440 -0.432 -0.717
C 0.102 0.660 0.829
N -2.289 -0.064 0.988
C -1.274 0.883 1.275
H -0.391 2.605 0.465
N -0.683 1.682 0.169
C 1.545 -1.645 -1.589
H -2.038 -0.602 0.169
H -3.167 0.400 0.799
H -1.405 1.388 2.224
O 0.327 -0.492 0.058
H 2.513 -1.658 -2.075
H 1.397 -2.547 -1.000
O 2.212 0.486 -0.686
H 0.758 -1.605 -2.340
H 0.951 0.942 1.435

Bonds of each atom but hydrogen, with their lengths:
C1: C7 1.498, O11 1.358, O14 1.200
C2: C4 1.464, N6 1.448, O11 1.404, H16 1.081
N3: C4 1.418, H8 1.012, H9 1.011
C4: C2 1.464, N3 1.418, N6 1.487, H10 1.083
N6: C2 1.448, C4 1.487, H5 1.012
C7: C1 1.498, H12 1.083, H13 1.087, H15 1.089
O11: C1 1.358, C2 1.404
O14: C1 1.200

Double bond: C1=O14

SMILES: CC(=O)O[C@H]1N[C@H]1N

Atoms in the order of the SMILES: C7, C1, O14, O11, C2, N6, C4, N3


23
C9H12O2
H 0.890 1.517 1.589
H 0.989 -1.545 1.404
H -0.594 1.090 -0.445
C 1.164 -0.531 1.055
H 2.490 -1.218 -0.492
H -0.017 -0.892 3.351
C 0.962 0.007 -1.470
C 0.075 0.183 3.106
H -0.833 0.948 -2.165
C 0.751 0.474 1.841
C -0.473 0.403 -1.287
H -3.224 0.305 -1.415
O -0.366 1.029 3.854
H 1.750 1.793 -0.436
C 1.792 -0.424 -0.271
H -2.861 0.006 0.275
C -2.828 -0.437 -0.722
H -3.438 -1.334 -0.739
O -1.009 -1.919 -1.131
C -1.400 -0.775 -1.060
C 2.051 0.893 -0.952
H 1.166 -0.553 -2.370
H 2.964 0.982 -1.520

Bonds of each atom but hydrogen, with their lengths:
C4: H2 1.087, C10 1.341, C15 1.471
C7: C11 1.500, C15 1.521, C21 1.496, H22 1.079
C8: H6 1.106, C10 1.464, O13 1.212
C10: H1 1.082, C4 1.341, C8 1.464
C11: H3 1.093, C7 1.500, H9 1.094, C20 1.516
O13: C8 1.212
C15: C4 1.471, H5 1.080, C7 1.521, C21 1.505
C17: H12 1.090, H16 1.091, H18 1.085, C20 1.506
O19: C20 1.211
C20: C11 1.516, C17 1.506, O19 1.211
C21: C7 1.496, H14 1.080, C15 1.505, H23 1.079

Double bonds: C4=C10, C8=O13, O19=C20

SMILES: CC(=O)C[C@H]1C[C@H]1/C=C/C=O

Atoms in the order of the SMILES: C17, C20, O19, C11, C7, C21, C15, C4, C10, C8, O13


17
C6H7ClO3
C 0.288 -1.780 0.239
O -2.174 1.534 1.159
O 0.042 0.814 -2.332
C -0.712 0.786 -1.394
C 1.546 -1.721 -0.553
C -0.227 0.674 0.050
C -1.008 1.655 0.888
O -0.265 2.709 1.259
H -0.846 3.297 1.760
H -1.418 -0.885 1.065
H -1.807 0.796 -1.521
H 1.563 -2.490 -1.321
H 0.831 0.916 0.069
C -0.503 -0.739 0.508
H 0.015 -2.752 0.630
H 1.716 -0.757 -1.018
Cl 2.955 -2.054 0.512

Bonds of each atom but hydrogen, with their lengths:
C1: C5 1.488, C14 1.335, H15 1.083
O2: C7 1.203
O3: C4 1.204
C4: O3 1.204, C6 1.527, H11 1.102
C5: C1 1.488, H12 1.087, H16 1.084, Cl17 1.797
C6: C4 1.527, C7 1.508, H13 1.085, C14 1.511
C7: O2 1.203, C6 1.508, O8 1.342
O8: C7 1.342, H9 0.967
C14: C1 1.335, C6 1.511, H10 1.081
Cl17: C5 1.797

Double bonds: C1=C14, O2=C7, O3=C4

SMILES: O=C[C@H](/C=C\CCl)C(=O)O

Atoms in the order of the SMILES: O3, C4, C6, C14, C1, C5, Cl17, C7, O2, O8


14
C3H9NS
H -1.028 -1.281 2.194
H 0.881 -0.147 -2.588
N -1.492 -0.796 1.438
H -0.414 0.589 -1.652
H 0.710 -1.289 -0.370
C 0.663 0.431 -1.690
C -0.904 0.507 1.241
C 1.163 -0.300 -0.456
H 2.241 -0.454 -0.510
H -1.391 -1.367 0.610
H 1.142 1.404 -1.778
S 0.911 0.596 1.093
H -1.357 0.971 0.368
H -1.125 1.139 2.100

Bonds of each atom but hydrogen, with their lengths:
N3: H1 1.011, C7 1.443, H10 1.011
C6: H2 1.090, H4 1.089, C8 1.519, H11 1.088
C7: N3 1.443, S12 1.823, H13 1.087, H14 1.089
C8: H5 1.091, C6 1.519, H9 1.090, S12 1.807
S12: C7 1.823, C8 1.807

SMILES: CCSCN

Atoms in the order of the SMILES: C6, C8, S12, C7, N3


27
C12H12FNO
H -2.066 -1.522 1.447
C -1.128 1.322 0.047
H 1.466 -0.881 2.133
C -0.688 0.048 0.750
C -1.940 -0.848 0.601
C -3.119 0.114 0.396
C -0.278 2.499 -0.290
C 0.719 -0.807 -1.164
C 2.722 -1.651 0.577
N 1.019 2.437 0.125
F 3.941 -2.421 -1.273
O -0.730 3.480 -0.854
C 2.838 -1.831 -0.786
H -2.971 2.188 -0.571
H -3.618 0.352 1.340
H -0.516 0.275 1.808
H 3.511 -1.986 1.233
C 0.560 -0.607 0.211
H 1.616 3.183 -0.186
H 1.444 1.554 0.344
C 1.855 -1.419 -1.672
C 1.573 -1.033 1.067
H -1.816 -1.460 -0.293
C -2.452 1.343 -0.142
H -0.053 -0.468 -1.844
H 1.992 -1.574 -2.732
H -3.881 -0.288 -0.272

Bonds of each atom but hydrogen, with their lengths:
C2: C4 1.520, C7 1.490, C24 1.338
C4: C2 1.520, C5 1.547, H16 1.096, C18 1.509
C5: H1 1.089, C4 1.547, C6 1.535, H23 1.090
C6: C5 1.535, H15 1.094, C24 1.498, H27 1.090
C7: C2 1.490, N10 1.363, O12 1.219
C8: C18 1.399, C21 1.387, H25 1.083
C9: C13 1.380, H17 1.079, C22 1.394
N10: C7 1.363, H19 1.005, H20 1.004
F11: C13 1.342
O12: C7 1.219
C13: C9 1.380, F11 1.342, C21 1.386
C18: C4 1.509, C8 1.399, C22 1.393
C21: C8 1.387, C13 1.386, H26 1.080
C22: H3 1.082, C9 1.394, C18 1.393
C24: C2 1.338, C6 1.498, H14 1.080

Double bonds: C2=C24, C7=O12
Aromatic bonds: C8:C18, C8:C21, C9:C13, C9:C22, C13:C21, C18:C22

SMILES: NC(=O)C1=CCC[C@H]1c1ccc(F)cc1

Atoms in the order of the SMILES: N10, C7, O12, C2, C24, C6, C5, C4, C18, C8, C21, C13, F11, C9, C22